Geometry of CC(=O)CC(=O)SCCl, C5H7ClO2S (calculated, isolated molecules, Å, at the energy minimum)

16
C5H7ClO2S
C 0.677 -1.012 1.790
C 1.676 -0.629 0.735
O 2.801 -0.274 0.990
C 1.222 -0.727 -0.725
C -0.176 -0.200 -0.912
O -1.172 -0.872 -0.836
S -0.209 1.563 -1.181
C -1.978 1.801 -1.086
Cl -2.572 1.941 0.585
H 0.205 -1.962 1.543
H -0.118 -0.264 1.826
H 1.173 -1.065 2.754
H 1.942 -0.186 -1.334
H 1.215 -1.781 -1.005
H -2.469 0.945 -1.538
H -2.219 2.721 -1.606

Rotational constants (GHz): 1.879, 0.672, 0.619